**Calculated effects of one substituent (gas phase, 298.15 K, ±2 kJ/mol)**

Bond dissociation enthalpy:

substituent,molecule,product,bond dissociation enthalpy (kJ/mol)
methyl,CCC(C)CC(C)(C)C,CC[CH]CC(C)(C)C + [CH3],358
H,CC(C)CC(C)(C)C,[CH3] + C[CH]CC(C)(C)C,358
carboxy,CC(CC(=O)O)CC(C)(C)C,[CH3] + CC(C)(C)C[CH]CC(=O)O,362
acetamido,CC(=O)NCC(C)CC(C)(C)C,CC(=O)NC[CH]CC(C)(C)C + [CH3],365
ethynyl,C#CCC(C)CC(C)(C)C,C#CC[CH]CC(C)(C)C + [CH3],366

substituent,molecule,product,bond dissociation enthalpy (kJ/mol)
phenyl,CCc1c[nH]c(-c2ccccc2)n1,CCC1=C[N]C(c2ccccc2)=N1 + [H],363
cyclopropyl,CCc1c[nH]c(C2CC2)n1,CCC1=C[N]C(C2CC2)=N1 + [H],371
trifluoromethyl,CCc1c[nH]c(C(F)(F)F)n1,CCC1=C[N]C(C(F)(F)F)=N1 + [H],402
methylsulfonyl,CCc1c[nH]c(S(C)(=O)=O)n1,CCC1=C[N]C(S(C)(=O)=O)=N1 + [H],410
nitro,CCc1c[nH]c([N+](=O)[O-])n1,CCC1=C[N]C([N+](=O)[O-])=N1 + [H],412

Hydrolysis of the C(=O)-O bond with O:

substituent,molecule,product,reaction enthalpy (kJ/mol)
fluoro,O=C(NCBr)OCF,O=C(O)NCBr + OCF,0
mercapto,O=C(NCBr)OCS,O=C(O)NCBr + OCS,13
cyclopropyl,O=C(NCBr)OCC1CC1,O=C(O)NCBr + OCC1CC1,15
H,COC(=O)NCBr,CO + O=C(O)NCBr,20
isopropyl,CC(C)COC(=O)NCBr,CC(C)CO + O=C(O)NCBr,20